# Proton affinities of CC(=O)c1cc(-c2ccccc2)c(O)o1 (calculated, gas phase, 298.15 K, ±0.03 eV)

ion formed: atom; proton affinity (eV)
- CC(=[OH+])c1cc(-c2ccccc2)c(O)o1: O; 9.545
- CC(=O)c1cc(-c2ccccc2)c([OH2+])o1: O; 7.251